Bonds broken and formed, computed (isolated molecules, 298.15 K, bond dissociation enthalpies in kJ/mol, ±2 kJ/mol)

CC(=O)c1nncs1 + OO (hydrogen peroxide) -> CC(=O)O (acetic acid) + Oc1nncs1
Broken: C-C in CC(=O)c1nncs1 417.3, O-O in OO (hydrogen peroxide) 209.5
Formed: C-O in CC(=O)O (acetic acid) 457.5, C-O in Oc1nncs1 478.8
ΔH = 626.8 - 936.3 = -309.5 kJ/mol

CCCCC(C)C=O + C (methane) -> CC (ethane) + CCCC(C)C=O
Broken: C-C in CCCCC(C)C=O 374.9, C-H in C (methane) 438.0
Formed: C-C in CC (ethane) 376.5, C-H in CCCC(C)C=O 425.0
ΔH = 812.9 - 801.5 = 11.4 kJ/mol

C#Cc1nccnn1 + CCl (chloromethane) -> Cc1nccnn1 + C#CCl (chloroacetylene)
Broken: C-C in C#Cc1nccnn1 559.7, C-Cl in CCl (chloromethane) 349.7
Formed: C-C in Cc1nccnn1 437.6, C-Cl in C#CCl (chloroacetylene) 458.6
ΔH = 909.4 - 896.2 = 13.2 kJ/mol